**Computed conformers (isolated molecules, atoms numbered as in the SMILES, hydrogens last, from a machine-learned potential, ±0.004 eV)**

N[C@@](CF)(c1nnsn1)c1nnc([N+](=O)[O-])o1

{"conformer": "1", "shape": "H18-N1-C2-C3 60°; N1-C2-C3-F4 -62°; N1-C2-C5-N6 61°; N1-C2-C10-N11 0°; N12-C13-N14-O15 -2°", "energy_above_the_lowest_ev": 0.000}
{"conformer": "2", "shape": "H18-N1-C2-C3 -169°; N1-C2-C3-F4 62°; N1-C2-C5-N6 177°; N1-C2-C10-N11 115°; N12-C13-N14-O15 1°", "energy_above_the_lowest_ev": 0.016}
{"conformer": "3", "shape": "H18-N1-C2-C3 178°; N1-C2-C3-F4 -60°; N1-C2-C5-N6 64°; N1-C2-C10-N11 172°; N12-C13-N14-O15 180°", "energy_above_the_lowest_ev": 0.026}
{"conformer": "4", "shape": "H18-N1-C2-C3 -167°; N1-C2-C3-F4 62°; N1-C2-C5-N6 -171°; N1-C2-C10-N11 -100°; N12-C13-N14-O15 -174°", "energy_above_the_lowest_ev": 0.040}
{"conformer": "5", "shape": "H18-N1-C2-C3 -169°; N1-C2-C3-F4 -170°; N1-C2-C5-N6 66°; N1-C2-C10-N11 26°; N12-C13-N14-O15 0°", "energy_above_the_lowest_ev": 0.045}

N[C@@H](CN[C@@H]1CCc2nnoc21)[C@H]1CNc2ccccc21

{"conformer": "1", "shape": "H22-N1-C2-C3 55°; N1-C2-C3-N4 -175°; C2-C3-N4-C5 -173°; C3-N4-C5-C6 179°; N1-C2-C13-C14 162°", "energy_above_the_lowest_ev": 0.000}
{"conformer": "2", "shape": "H22-N1-C2-C3 53°; N1-C2-C3-N4 -64°; C2-C3-N4-C5 173°; C3-N4-C5-C6 -178°; N1-C2-C13-C14 -60°", "energy_above_the_lowest_ev": 0.014}
{"conformer": "3", "shape": "H22-N1-C2-C3 -67°; N1-C2-C3-N4 -60°; C2-C3-N4-C5 168°; C3-N4-C5-C6 64°; N1-C2-C13-C14 -65°", "energy_above_the_lowest_ev": 0.033}
{"conformer": "4", "shape": "H22-N1-C2-C3 69°; N1-C2-C3-N4 62°; C2-C3-N4-C5 -166°; C3-N4-C5-C6 -71°; N1-C2-C13-C14 75°", "energy_above_the_lowest_ev": 0.057}
{"conformer": "5", "shape": "H22-N1-C2-C3 -164°; N1-C2-C3-N4 -53°; C2-C3-N4-C5 -177°; C3-N4-C5-C6 -175°; N1-C2-C13-C14 -59°", "energy_above_the_lowest_ev": 0.076}